Bond dissociation enthalpy by substituent (computed, gas phase, 298.15 K, machine-learned potential, ±0.6 kcal/mol):

{"substituent": "formyl", "molecule": "O=CCC(=O)c1cccc(-c2ccccc2)c1", "product": "O=C[CH]C(=O)c1cccc(-c2ccccc2)c1 + [H]", "bond_dissociation_enthalpy_kcal_per_mol": 90.4}
{"substituent": "H", "molecule": "CC(=O)c1cccc(-c2ccccc2)c1", "product": "[CH2]C(=O)c1cccc(-c2ccccc2)c1 + [H]", "bond_dissociation_enthalpy_kcal_per_mol": 96.6}
{"substituent": "methylthio", "molecule": "CSCC(=O)c1cccc(-c2ccccc2)c1", "product": "CS[CH]C(=O)c1cccc(-c2ccccc2)c1 + [H]", "bond_dissociation_enthalpy_kcal_per_mol": 84.3}
{"substituent": "carbamoyl", "molecule": "NC(=O)CC(=O)c1cccc(-c2ccccc2)c1", "product": "NC(=O)[CH]C(=O)c1cccc(-c2ccccc2)c1 + [H]", "bond_dissociation_enthalpy_kcal_per_mol": 91.8}
{"substituent": "aminomethyl", "molecule": "NCCC(=O)c1cccc(-c2ccccc2)c1", "product": "NC[CH]C(=O)c1cccc(-c2ccccc2)c1 + [H]", "bond_dissociation_enthalpy_kcal_per_mol": 94.5}
{"substituent": "vinyl", "molecule": "C=CCC(=O)c1cccc(-c2ccccc2)c1", "product": "C=C[CH]C(=O)c1cccc(-c2ccccc2)c1 + [H]", "bond_dissociation_enthalpy_kcal_per_mol": 80.6}
{"substituent": "mercapto", "molecule": "O=C(CS)c1cccc(-c2ccccc2)c1", "product": "O=C([CH]S)c1cccc(-c2ccccc2)c1 + [H]", "bond_dissociation_enthalpy_kcal_per_mol": 81.2}
{"substituent": "methoxy", "molecule": "COCC(=O)c1cccc(-c2ccccc2)c1", "product": "CO[CH]C(=O)c1cccc(-c2ccccc2)c1 + [H]", "bond_dissociation_enthalpy_kcal_per_mol": 84.1}
{"substituent": "ethynyl", "molecule": "C#CCC(=O)c1cccc(-c2ccccc2)c1", "product": "C#C[CH]C(=O)c1cccc(-c2ccccc2)c1 + [H]", "bond_dissociation_enthalpy_kcal_per_mol": 85.8}
{"substituent": "hydroxymethyl", "molecule": "O=C(CCO)c1cccc(-c2ccccc2)c1", "product": "O=C([CH]CO)c1cccc(-c2ccccc2)c1 + [H]", "bond_dissociation_enthalpy_kcal_per_mol": 93.9}
{"substituent": "nitro", "molecule": "O=C(C[N+](=O)[O-])c1cccc(-c2ccccc2)c1", "product": "O=C([CH][N+](=O)[O-])c1cccc(-c2ccccc2)c1 + [H]", "bond_dissociation_enthalpy_kcal_per_mol": 98.3}
{"substituent": "bromo", "molecule": "O=C(CBr)c1cccc(-c2ccccc2)c1", "product": "O=C([CH]Br)c1cccc(-c2ccccc2)c1 + [H]", "bond_dissociation_enthalpy_kcal_per_mol": 92.1}

{"substituent": "chloro", "molecule": "CC(=O)OCNC(=O)c1cccc(Cl)c1", "product": "CC(=O)OC[NH] + O=[C]c1cccc(Cl)c1", "bond_dissociation_enthalpy_kcal_per_mol": 98.8}
{"substituent": "methoxy", "molecule": "COc1cccc(C(=O)NCOC(C)=O)c1", "product": "COc1cccc([C]=O)c1 + CC(=O)OC[NH]", "bond_dissociation_enthalpy_kcal_per_mol": 98.6}
{"substituent": "acetamido", "molecule": "CC(=O)Nc1cccc(C(=O)NCOC(C)=O)c1", "product": "CC(=O)Nc1cccc([C]=O)c1 + CC(=O)OC[NH]", "bond_dissociation_enthalpy_kcal_per_mol": 99.0}
{"substituent": "isopropyl", "molecule": "CC(=O)OCNC(=O)c1cccc(C(C)C)c1", "product": "CC(=O)OC[NH] + CC(C)c1cccc([C]=O)c1", "bond_dissociation_enthalpy_kcal_per_mol": 98.4}
{"substituent": "mercapto", "molecule": "CC(=O)OCNC(=O)c1cccc(S)c1", "product": "CC(=O)OC[NH] + O=[C]c1cccc(S)c1", "bond_dissociation_enthalpy_kcal_per_mol": 98.8}
{"substituent": "carboxy", "molecule": "CC(=O)OCNC(=O)c1cccc(C(=O)O)c1", "product": "CC(=O)OC[NH] + O=[C]c1cccc(C(=O)O)c1", "bond_dissociation_enthalpy_kcal_per_mol": 99.0}
{"substituent": "acetoxy", "molecule": "CC(=O)OCNC(=O)c1cccc(OC(C)=O)c1", "product": "CC(=O)OC[NH] + CC(=O)Oc1cccc([C]=O)c1", "bond_dissociation_enthalpy_kcal_per_mol": 98.8}
{"substituent": "amino", "molecule": "CC(=O)OCNC(=O)c1cccc(N)c1", "product": "CC(=O)OC[NH] + Nc1cccc([C]=O)c1", "bond_dissociation_enthalpy_kcal_per_mol": 98.6}
{"substituent": "tert-butyl", "molecule": "CC(=O)OCNC(=O)c1cccc(C(C)(C)C)c1", "product": "CC(=O)OC[NH] + CC(C)(C)c1cccc([C]=O)c1", "bond_dissociation_enthalpy_kcal_per_mol": 98.5}
{"substituent": "cyano", "molecule": "CC(=O)OCNC(=O)c1cccc(C#N)c1", "product": "CC(=O)OC[NH] + N#Cc1cccc([C]=O)c1", "bond_dissociation_enthalpy_kcal_per_mol": 99.3}
{"substituent": "H", "molecule": "CC(=O)OCNC(=O)c1ccccc1", "product": "CC(=O)OC[NH] + O=[C]c1ccccc1", "bond_dissociation_enthalpy_kcal_per_mol": 98.4}
{"substituent": "hydroxy", "molecule": "CC(=O)OCNC(=O)c1cccc(O)c1", "product": "CC(=O)OC[NH] + O=[C]c1cccc(O)c1", "bond_dissociation_enthalpy_kcal_per_mol": 98.8}

{"substituent": "chloromethyl", "molecule": "COC(=O)c1cccc(CCl)c1", "product": "COC(=O)c1cc[c]c(CCl)c1 + [H]", "bond_dissociation_enthalpy_kcal_per_mol": 113.3}
{"substituent": "cyclopropyl", "molecule": "COC(=O)c1cccc(C2CC2)c1", "product": "COC(=O)c1cc[c]c(C2CC2)c1 + [H]", "bond_dissociation_enthalpy_kcal_per_mol": 112.4}
{"substituent": "amino", "molecule": "COC(=O)c1cccc(N)c1", "product": "COC(=O)c1cc[c]c(N)c1 + [H]", "bond_dissociation_enthalpy_kcal_per_mol": 113.3}
{"substituent": "acetyl", "molecule": "COC(=O)c1cccc(C(C)=O)c1", "product": "COC(=O)c1cc[c]c(C(C)=O)c1 + [H]", "bond_dissociation_enthalpy_kcal_per_mol": 112.5}
{"substituent": "aminomethyl", "molecule": "COC(=O)c1cccc(CN)c1", "product": "COC(=O)c1cc[c]c(CN)c1 + [H]", "bond_dissociation_enthalpy_kcal_per_mol": 112.8}
{"substituent": "trimethylsilyl", "molecule": "COC(=O)c1cccc([Si](C)(C)C)c1", "product": "COC(=O)c1cc[c]c([Si](C)(C)C)c1 + [H]", "bond_dissociation_enthalpy_kcal_per_mol": 110.8}
{"substituent": "fluoro", "molecule": "COC(=O)c1cccc(F)c1", "product": "COC(=O)c1cc[c]c(F)c1 + [H]", "bond_dissociation_enthalpy_kcal_per_mol": 115.3}
{"substituent": "methoxycarbonyl", "molecule": "COC(=O)c1cccc(C(=O)OC)c1", "product": "COC(=O)c1[c]ccc(C(=O)OC)c1 + [H]", "bond_dissociation_enthalpy_kcal_per_mol": 114.0}
{"substituent": "carboxy", "molecule": "COC(=O)c1cccc(C(=O)O)c1", "product": "COC(=O)c1cc[c]c(C(=O)O)c1 + [H]", "bond_dissociation_enthalpy_kcal_per_mol": 114.1}
{"substituent": "dihydroxyboryl", "molecule": "COC(=O)c1cccc(B(O)O)c1", "product": "COC(=O)c1cc[c]c(B(O)O)c1 + [H]", "bond_dissociation_enthalpy_kcal_per_mol": 111.0}
{"substituent": "cyano", "molecule": "COC(=O)c1cccc(C#N)c1", "product": "COC(=O)c1cc[c]c(C#N)c1 + [H]", "bond_dissociation_enthalpy_kcal_per_mol": 114.7}
{"substituent": "H", "molecule": "COC(=O)c1ccccc1", "product": "COC(=O)c1cc[c]cc1 + [H]", "bond_dissociation_enthalpy_kcal_per_mol": 112.8}